Electron affinities of radicals (computed, isolated molecules, 298.15 K, ±2 kJ/mol)

{"radical": "CN(C)CC=C[CH]C(=O)O", "anion": "CN(C)CC=C[CH-]C(=O)O", "electron_affinity_kj_per_mol": 180.1}
{"radical": "CN(C)CC=CC[O]", "anion": "CN(C)CC=CC[O-]", "electron_affinity_kj_per_mol": 196.5}
{"radical": "[CH2]S(=O)(=O)C=CCN(C)C", "anion": "[CH2-]S(=O)(=O)C=CCN(C)C", "electron_affinity_kj_per_mol": 221.0}
{"radical": "CN(C)CC=CCC([O])=O", "anion": "CN(C)CC=CCC(=O)[O-]", "electron_affinity_kj_per_mol": 340.4}